**Deprotonation enthalpies, calculated (isolated molecules, 298.15 K, ±2 kJ/mol)**

COC(=O)CCc1ccc(C)cc1

ion formed,atom,deprotonation enthalpy (kJ/mol)
COC(=O)[CH-]Cc1ccc(C)cc1,C,1537.6

CC(CS)CC(N)=O

ion formed,atom,deprotonation enthalpy (kJ/mol)
CC(C[S-])CC(N)=O,S,1418.6
CC(CS)CC([NH-])=O,N,1492.9
CC([CH-]C(N)=O)CS,C,1539.0

CCc1cccc(NC(=O)CO)c1

ion formed,atom,deprotonation enthalpy (kJ/mol)
CCc1cccc([N-]C(=O)CO)c1,N,1422.3
CCc1cccc(NC(=O)C[O-])c1,O,1469.0
CCc1cccc(NC(=O)[CH-]O)c1,C,1530.2